Computed geometry (isolated molecules, Å, at the energy minimum)

CC(C)c1cnccc1Cl, C8H10ClN:

Rotational constants (GHz): 1.358, 1.137, 0.685

20
CC(C)c1cnccc1Cl C8H10ClN
N 0.20 2.44 -0.96
H 0.31 0.67 -1.97
C -0.03 3.02 0.21
H -1.43 -1.24 -1.86
H 1.07 -2.90 0.40
H -0.55 2.82 2.30
H 0.04 4.10 0.24
C -0.20 0.28 0.07
C -0.54 -1.71 -1.46
H 1.91 -1.47 -0.19
C -0.36 2.32 1.36
C 0.12 1.11 -1.01
C -0.44 0.94 1.28
H -1.02 -1.58 0.61
H 1.31 -1.52 1.47
H 0.29 -1.50 -2.14
C 1.09 -1.81 0.44
Cl -0.84 0.05 2.71
C -0.23 -1.22 -0.05
H -0.69 -2.79 -1.45

CCC(=O)N(C)CC, C6H13NO:

Rotational constants (GHz): 3.513, 1.314, 1.066

21
CCC(=O)N(C)CC C6H13NO
C -0.66 -0.86 -1.66
O -0.17 -1.55 0.89
H -2.48 -0.66 -0.55
C 1.14 -0.18 2.86
C -2.13 -0.49 -1.56
H -2.72 -1.10 -2.24
H 1.40 1.63 -0.69
H 0.78 1.23 -2.28
H -2.29 0.56 -1.82
H 1.63 -1.15 2.85
H -0.29 1.97 -1.08
C 0.31 -0.49 0.52
C 1.08 0.41 1.47
H 0.61 1.40 1.49
N 0.18 -0.07 -0.78
H 1.69 0.48 3.53
H 0.14 -0.32 3.26
C 0.53 1.26 -1.22
H 2.09 0.56 1.07
H -0.29 -0.72 -2.68
H -0.52 -1.91 -1.39

Oc1cc2cccc(S)c2[nH]1, C8H7NOS:

Rotational constants (GHz): 1.462, 0.848, 0.539

18
Oc1cc2cccc(S)c2[nH]1 C8H7NOS
C 1.61 1.84 0.37
H 2.20 2.71 0.59
H -2.53 0.72 1.45
C -0.45 0.62 0.56
O -2.94 -1.93 0.29
H -3.68 -1.56 0.78
H 3.19 0.88 -0.74
C 0.14 -0.41 -0.20
C -1.78 0.19 0.88
H -0.63 -2.30 -0.78
H 1.61 -1.39 -2.78
C 1.45 -0.34 -0.69
C 2.18 0.80 -0.38
S 2.15 -1.70 -1.59
C -1.92 -1.05 0.32
N -0.79 -1.42 -0.34
C 0.31 1.76 0.84
H -0.12 2.57 1.42

COc1ccc(/C=C/CCl)cc1, C10H11ClO:

Rotational constants (GHz): 3.386, 0.248, 0.239

23
COc1ccc(/C=C/CCl)cc1 C10H11ClO
H 0.84 -0.27 2.58
C 0.95 -2.24 1.91
H 0.80 -3.60 3.56
C 0.18 -0.30 0.52
H -0.77 -0.89 -2.70
H 0.06 -2.07 -0.71
C -1.43 2.98 -2.94
H 0.82 -2.95 1.10
C -0.50 1.75 -0.61
H 1.49 -2.02 3.96
H -1.78 3.22 -3.93
O -1.22 1.58 -2.93
H 0.17 1.65 1.42
C -0.03 1.08 0.52
C -0.10 -1.00 -0.66
Cl 3.08 -3.49 3.03
C 0.68 -0.94 1.74
H -0.50 3.52 -2.73
H -0.65 2.82 -0.57
C -0.77 1.04 -1.77
C 1.43 -2.79 3.20
H -2.19 3.27 -2.20
C -0.56 -0.35 -1.79

C[Si](C)(C)[C@H]1C=C(c2ccncc2)C1, C12H17NSi:

Rotational constants (GHz): 1.612, 0.267, 0.255

31
C[Si](C)(C)[C@H]1C=C(c2ccncc2)C1 C12H17NSi
Si -0.73 0.42 -2.26
H -1.16 1.20 0.56
C -0.04 -0.65 1.05
C -2.24 1.44 -2.66
N 2.19 -0.49 4.68
C 0.05 -1.34 -0.11
C 2.56 -1.28 3.67
C -0.29 -0.68 -3.70
H 0.94 2.19 -2.70
H -2.18 -0.12 1.15
H 0.81 0.89 5.32
H 0.51 2.18 -0.99
H -0.54 0.85 3.24
C 1.88 -1.37 2.47
H 0.72 -2.11 -0.46
H 2.24 -2.03 1.69
H -2.52 2.09 -1.83
C -1.12 -0.65 -0.76
H 1.61 0.95 -1.63
C 0.71 1.54 -1.85
H 0.58 -1.29 -3.48
H 3.45 -1.87 3.83
H -0.07 -0.09 -4.59
C -1.27 0.12 0.61
C 0.34 0.23 3.33
C 1.10 0.25 4.49
H -1.11 -1.35 -3.94
H -2.07 2.08 -3.54
H -3.10 0.80 -2.88
C 0.73 -0.60 2.28
H -1.97 -1.30 -0.98

O=C1OC[C@H](F)[C@@H]1B(O)O, C4H6BFO4:

Rotational constants (GHz): 1.905, 1.274, 0.860

16
O=C1OC[C@H](F)[C@@H]1B(O)O C4H6BFO4
H -0.90 2.45 0.41
C 0.23 0.50 1.33
O -1.40 0.61 -2.12
O 1.22 -0.32 1.73
F 1.45 -0.37 -1.24
H 2.35 -1.67 0.66
H -1.32 -0.64 0.48
C -0.46 -0.07 0.11
B -1.03 1.03 -0.89
O -0.03 1.52 1.91
H 0.16 -1.88 -0.98
H -1.75 1.33 -2.66
H 0.82 -2.31 1.33
O -1.20 2.31 -0.50
C 0.56 -1.04 -0.41
C 1.30 -1.46 0.85